Bonds broken and formed, computed (isolated molecules, 298.15 K, bond dissociation enthalpies in kcal/mol, ±0.6 kcal/mol):

CCc1ncco1 + Cl (hydrogen chloride) -> ClCc1ncco1 + C (methane): ΔH 7.2 kcal/mol
  broken: C-C in CCc1ncco1 78.1, Cl-H in Cl (hydrogen chloride) 103.0
  formed: C-Cl in ClCc1ncco1 69.2, C-H in C (methane) 104.7

CN(C)c1coc(C(=O)O)n1 + ClCl (chlorine) -> CN(CCl)c1coc(C(=O)O)n1 + Cl (hydrogen chloride): ΔH -32.4 kcal/mol
  broken: C-H in CN(C)c1coc(C(=O)O)n1 92.8, Cl-Cl in ClCl (chlorine) 57.8
  formed: C-Cl in CN(CCl)c1coc(C(=O)O)n1 80.0, H-Cl in Cl (hydrogen chloride) 103.0

CN(C)c1coc(C(N)=O)n1 + CCl (chloromethane) -> C (methane) + CN(CCl)c1coc(C(N)=O)n1: ΔH -8.8 kcal/mol
  broken: H-C in CN(C)c1coc(C(N)=O)n1 92.6, C-Cl in CCl (chloromethane) 83.6
  formed: H-C in C (methane) 104.7, C-Cl in CN(CCl)c1coc(C(N)=O)n1 80.3